Calculated vibrations (isolated molecules, harmonic):

**CN(C)c1nccc2cnsc12, C8H9N3S**

Frequencies (harmonic, cm-1): 60, 94, 120, 189, 196, 221, 242, 306, 336, 369, 476, 490, 505, 550, 582, 618, 659, 720, 766, 779, 808, 829, 902, 943, 974, 1061, 1074, 1086, 1120, 1127, 1173, 1226, 1240, 1262, 1335, 1344, 1369, 1421, 1451, 1462, 1484, 1487, 1493, 1508, 1514, 1548, 1601, 1614, 2994, 3013, 3095, 3101, 3162, 3163, 3183, 3199, 3213
Zero-point energy: 429.8 kJ/mol
Entropy at 298.15 K (vibrations below 60 cm^-1 counted as 60): 423.4 J/(mol K)
Rotational constants (GHz): 1.332, 0.805, 0.515

**CN(C)c1ncccc1[C@H](O)[C@H]1CCCC[C@H]1CO, C15H24N2O2**

Frequencies (harmonic, cm-1): 32, 60, 87, 90, 107, 130, 152, 168, 189, 228, 235, 238, 251, 254, 269, 279, 284, 330, 345, 358, 374, 402, 439, 467, 488, 506, 541, 560, 584, 610, 641, 715, 733, 760, 772, 806, 815, 828, 854, 870, 887, 909, 935, 966, 972, 995, 1001, 1007, 1056, 1068, 1071, 1081, 1083, 1102, 1116, 1120, 1123, 1133, 1156, 1158, 1181, 1198, 1206, 1212, 1224, 1232, 1245, 1267, 1292, 1294, 1309, 1315, 1325, 1336, 1348, 1364, 1379, 1385, 1389, 1396, 1402, 1412, 1436, 1442, 1456, 1479, 1486, 1487, 1491, 1492, 1497, 1501, 1503, 1508, 1514, 1523, 1527, 1624, 1634, 2970, 2989, 3000, 3008, 3020, 3021, 3027, 3044, 3046, 3055, 3062, 3073, 3074, 3078, 3090, 3098, 3103, 3129, 3137, 3176, 3203, 3216, 3548, 3855
Zero-point energy: 999.6 kJ/mol
Entropy at 298.15 K (vibrations below 60 cm^-1 counted as 60): 563.9 J/(mol K)
Rotational constants (GHz): 0.564, 0.316, 0.234

**CN(C)c1nccnc1Br, C6H8BrN3**

Frequencies (harmonic, cm-1): 84, 94, 127, 197, 202, 250, 296, 311, 337, 393, 478, 517, 571, 594, 658, 794, 824, 862, 973, 977, 1060, 1081, 1106, 1124, 1172, 1178, 1226, 1241, 1261, 1350, 1435, 1449, 1459, 1489, 1492, 1500, 1508, 1534, 1560, 1601, 2994, 3014, 3101, 3102, 3155, 3174, 3187, 3211
Zero-point energy: 366.7 kJ/mol
Entropy at 298.15 K (vibrations below 60 cm^-1 counted as 60): 409.5 J/(mol K)
Rotational constants (GHz): 1.235, 0.890, 0.547

**CN(C)c1nccnc1N, C6H10N4**

Frequencies (harmonic, cm-1): 91, 121, 197, 237, 248, 283, 333, 367, 383, 464, 511, 541, 545, 592, 611, 666, 736, 822, 852, 898, 964, 974, 1067, 1078, 1111, 1125, 1179, 1186, 1224, 1252, 1282, 1350, 1375, 1446, 1462, 1483, 1489, 1490, 1506, 1511, 1534, 1582, 1626, 1640, 2992, 3014, 3091, 3097, 3146, 3148, 3188, 3206, 3548, 3667
Zero-point energy: 439.9 kJ/mol
Entropy at 298.15 K (vibrations below 60 cm^-1 counted as 60): 387.6 J/(mol K)
Rotational constants (GHz): 2.233, 1.246, 0.872

**CN(C)c1ncn[nH]1, C4H8N4**

Frequencies (harmonic, cm-1): 76, 150, 184, 195, 259, 334, 380, 434, 512, 632, 673, 755, 908, 959, 975, 1049, 1088, 1106, 1131, 1177, 1215, 1239, 1288, 1306, 1359, 1441, 1449, 1474, 1498, 1506, 1510, 1521, 1553, 1644, 2991, 3008, 3087, 3107, 3136, 3171, 3270, 3702
Zero-point energy: 349.6 kJ/mol
Entropy at 298.15 K (vibrations below 60 cm^-1 counted as 60): 361.4 J/(mol K)
Rotational constants (GHz): 4.742, 1.695, 1.278

**CN(C)c1ncnc(NN)n1, C5H10N6**

Frequencies (harmonic, cm-1): 57, 68, 91, 121, 138, 169, 190, 209, 233, 287, 387, 465, 490, 511, 541, 558, 681, 761, 777, 834, 929, 988, 998, 1024, 1084, 1090, 1134, 1179, 1212, 1231, 1270, 1289, 1339, 1364, 1394, 1441, 1441, 1452, 1496, 1499, 1511, 1518, 1545, 1590, 1619, 1634, 1710, 3018, 3022, 3093, 3100, 3176, 3176, 3188, 3475, 3548, 3660
Zero-point energy: 454.6 kJ/mol
Entropy at 298.15 K (vibrations below 60 cm^-1 counted as 60): 441.8 J/(mol K)
Rotational constants (GHz): 1.897, 0.859, 0.598